Reaction enthalpies from bond strengths, computed (gas phase, 298.15 K, bond dissociation enthalpies in kcal/mol, ±0.5 kcal/mol)

C#CC1CCN(N)C1 + BrBr → C#CBr + NN1CCC(Br)C1
Broken: C-C in C#CC1CCN(N)C1 122.4, Br-Br in BrBr 46.0
Formed: C-Br in C#CBr 95.3, C-Br in NN1CCC(Br)C1 68.5
ΔH = 168.4 - 163.8 = 4.6 kcal/mol